Computed electron affinities of radicals (gas phase, 298.15 K, from a machine-learned potential, ±2 kJ/mol)

{"radical": "C[C](C)C(=O)CC=O", "anion": "C[C-](C)C(=O)CC=O", "electron_affinity_kj_per_mol": 181}
{"radical": "CC(C)C(=O)[CH]C=O", "anion": "CC(C)C(=O)[CH-]C=O", "electron_affinity_kj_per_mol": 280}
{"radical": "C[CH]C(=O)CC(=O)C(F)F", "anion": "C[CH-]C(=O)CC(=O)C(F)F", "electron_affinity_kj_per_mol": 224}
{"radical": "CCC(=O)[CH]C(=O)C(F)F", "anion": "CCC(=O)[CH-]C(=O)C(F)F", "electron_affinity_kj_per_mol": 316}
{"radical": "CCC(=O)CC(=O)[C](F)F", "anion": "CCC(=O)CC(=O)[C-](F)F", "electron_affinity_kj_per_mol": 209}